# Acidities (calculated, gas phase, 298.15 K, machine-learned potential, ±2 kJ/mol)

## CC(C)(C)NC(=O)NCO

{"ion_formed": "CC(C)(C)[N-]C(=O)NCO", "atom": "N", "deprotonation_enthalpy_kj_per_mol": 1478}
{"ion_formed": "CC(C)(C)NC(=O)[N-]CO", "atom": "N", "deprotonation_enthalpy_kj_per_mol": 1482}
{"ion_formed": "CC(C)(C)NC(=O)NC[O-]", "atom": "O", "deprotonation_enthalpy_kj_per_mol": 1488}

## CC(C)(C)NC(=O)Nc1ccncc1

{"ion_formed": "CC(C)(C)NC(=O)[N-]c1ccncc1", "atom": "N", "deprotonation_enthalpy_kj_per_mol": 1421}
{"ion_formed": "CC(C)(C)[N-]C(=O)Nc1ccncc1", "atom": "N", "deprotonation_enthalpy_kj_per_mol": 1438}